Enthalpies of isomers (calculated, gas phase, 298.15 K):

C11H8F2N2O (±0.7 kcal/mol):

isomer: relative enthalpy (kcal/mol)
NC(=O)c1cccc2c(C(F)F)cncc12: 0.0
O=C(c1ccccc1)c1nccn1C(F)F: 17.1

C10H8O3 (±0.6 kcal/mol):

Cc1cc2ccc(C(=O)O)cc2o1: 0.0
COC(=O)c1ccc2ccoc2c1: 16.2
CC(=O)c1cc2ccc(O)cc2o1: 19.8
O=Cc1cc2ccc(CO)cc2o1: 31.7
COc1ccc2cc(C=O)oc2c1: 37.4
C#Cc1c(C)cc(O)cc1C(=O)O: 38.2
C#Cc1cc(C(=O)O)ccc1CO: 41.6
C#Cc1ccc(C(=O)O)cc1OC: 48.6

C9H13OP (±0.2 kcal/mol):

CP(C)C/C=C/c1ccco1: 0.0
CP(C)C/C=C\c1ccco1: 0.9

C6H8O (±0.17 kcal/mol):

C=C/C=C/CC=O: 0.0
C=C/C=C\CC=O: 1.2

C8H7N3OS (±0.6 kcal/mol):

NC(=O)c1nc2ccc(S)cc2[nH]1: 0.0
NC(=O)c1ccc2nc(S)[nH]c2c1: 4.1
Nc1nc(=O)[nH]cc1-c1cccs1: 13.1
CC(=O)Nc1cc(C#N)cc(S)n1: 18.6
N#Cc1ccc(NC(=S)NO)cc1: 63.9
c1cnnc(CSc2cocn2)c1: 68.9
N#CNC(=S)NOc1ccccc1: 81.9
C#C[C@@H]1CCc2nnc(O)nc2S1: 83.3

C13H13FN2OS (±0.3 kcal/mol):

O=C(C[C@@H]1CCc2scnc2[C@@H]1F)n1cccc1: 0.0
O=C(C[C@@H]1CCc2scnc2[C@H]1F)n1cccc1: 1.4

C13H16O2 (±0.2 kcal/mol):

C=C[C@@H](OC/C=C/OC)c1ccccc1: 0.0
C=C[C@@H](OC/C=C\OC)c1ccccc1: 2.2

C5H5NS2 (±0.4 kcal/mol):

Sc1cccc(S)n1: 0.0
Sc1cccnc1S: 2.2
Sc1ccncc1S: 4.0
c1snc2c1SCC2: 5.0
C=Cc1nc(S)cs1: 14.3